# Conformers of O=[N+]([O-])CC#CCCO, calculated (isolated molecules, atoms numbered as in the SMILES, hydrogens last, machine-learned potential, ±0.004 eV)

| conformer | shape | ΔE (eV) |
| --- | --- | --- |
| 1 | O1-N2-C4-C5 4°; C6-C7-C8-O9 -58°; C7-C8-O9-H16 65° | 0.000 |
| 2 | O1-N2-C4-C5 -85°; C6-C7-C8-O9 62°; C7-C8-O9-H16 -61° | 0.083 |
| 3 | O1-N2-C4-C5 91°; C6-C7-C8-O9 180°; C7-C8-O9-H16 -180° | 0.104 |
| 4 | O1-N2-C4-C5 -93°; C6-C7-C8-O9 -180°; C7-C8-O9-H16 180° | 0.113 |
| 5 | O1-N2-C4-C5 90°; C6-C7-C8-O9 178°; C7-C8-O9-H16 72° | 0.118 |

16
O=[N+]([O-])CC#CCCO conformer 1, 0.000 eV
O 1.529 -1.486 -0.910
N 0.983 -1.506 -1.999
O 1.393 -2.084 -2.990
C -0.332 -0.772 -2.187
C -0.710 -0.038 -1.001
C -0.943 0.525 0.038
C -1.034 1.113 1.370
C 0.345 1.038 2.033
O 0.823 -0.284 2.114
H -1.044 -1.550 -2.452
H -0.174 -0.139 -3.056
H -1.365 2.151 1.312
H -1.756 0.557 1.967
H 0.273 1.405 3.055
H 1.042 1.678 1.486
H 0.970 -0.608 1.219

16
O=[N+]([O-])CC#CCCO conformer 2, 0.083 eV
O -2.651 -2.431 0.750
N -1.774 -2.186 1.560
O -1.180 -2.999 2.245
C -1.379 -0.739 1.719
C -0.386 -0.392 0.716
C 0.452 -0.154 -0.118
C 1.444 0.196 -1.131
C 1.136 1.553 -1.760
O 1.164 2.598 -0.811
H -0.986 -0.644 2.727
H -2.293 -0.166 1.597
H 1.454 -0.572 -1.906
H 2.434 0.226 -0.675
H 1.901 1.791 -2.495
H 0.170 1.509 -2.270
H 0.494 2.411 -0.149

16
O=[N+]([O-])CC#CCCO conformer 3, 0.104 eV
O 0.632 -3.401 0.850
N -0.425 -3.015 0.382
O -0.905 -3.356 -0.684
C -1.203 -2.009 1.192
C -0.810 -0.666 0.804
C -0.480 0.447 0.482
C -0.047 1.774 0.057
C 1.033 1.684 -1.008
O 1.375 3.017 -1.345
H -0.968 -2.216 2.232
H -2.251 -2.201 0.980
H -0.892 2.334 -0.342
H 0.342 2.331 0.909
H 0.650 1.141 -1.875
H 1.894 1.140 -0.614
H 2.054 2.997 -2.021

16
O=[N+]([O-])CC#CCCO conformer 4, 0.113 eV
O 0.605 -0.560 3.985
N -0.393 -0.637 3.290
O -1.458 -0.082 3.497
C -0.297 -1.489 2.049
C 0.083 -0.664 0.916
C 0.413 0.032 -0.010
C 0.785 0.864 -1.149
C -0.164 0.671 -2.320
O 0.298 1.523 -3.354
H -1.281 -1.930 1.915
H 0.447 -2.249 2.265
H 1.800 0.626 -1.470
H 0.776 1.914 -0.855
H -0.153 -0.375 -2.634
H -1.180 0.930 -2.016
H -0.280 1.426 -4.112